**Bond lengths and angles of C=CO[C@H](/C=C\O)[S@@](C)=O (computed, isolated molecules, atoms numbered as in the SMILES, hydrogens last)**

bond: length (Å)
C1=C2: 1.330
C2-O3: 1.367
O3-C4: 1.405
C4-C5: 1.490
C5=C6: 1.341
C6-O7: 1.338
C4-S8: 1.858
S8-C9: 1.785
S8=O10: 1.501

angle: value (degrees)
C1-C2-O3: 128.3
C2-O3-C4: 117.8
O3-C4-C5: 108.1
O3-C4-S8: 109.0
C5-C4-S8: 115.5
C4-C5-C6: 126.2
C5-C6-O7: 128.2
C4-S8-C9: 98.0
C4-S8-O10: 103.2
C9-S8-O10: 107.6